Bond dissociation enthalpies of CC(=O)CC(=O)c1cccc(F)c1 (computed, gas phase, 298.15 K, from a machine-learned potential, ±2 kJ/mol):

bond: radicals formed; bond dissociation enthalpy (kJ/mol)
C-F: CC(=O)CC(=O)c1c[c]ccc1 + fluorine atom ([F]); 527.9
C-H: CC(=O)CC(=O)c1[c]c(F)ccc1 + hydrogen atom ([H]); 483.9
C-H: CC(=O)CC(=O)c1cc[c]c(F)c1 + hydrogen atom ([H]); 482.5
C-H: CC(=O)CC(=O)c1[c]ccc(F)c1 + hydrogen atom ([H]); 476.1
C-H: CC(=O)CC(=O)c1c[c]cc(F)c1 + hydrogen atom ([H]); 474.4
C-C: CC(=O)C[C]=O + Fc1c[c]ccc1; 413.3
C-H: [CH2]C(=O)CC(=O)c1cccc(F)c1 + hydrogen atom ([H]); 403.0
C-H: CC(=O)[CH]C(=O)c1cccc(F)c1 + hydrogen atom ([H]); 386.7
C-C: methyl radical ([CH3]) + O=[C]CC(=O)c1cccc(F)c1; 360.6
C-C: [CH2]C(C)=O + O=[C]c1cccc(F)c1; 327.8
C-C: acetyl radical (C[C]=O) + [CH2]C(=O)c1cccc(F)c1; 323.9